Dissociation curves (computed, gas phase, molecules kept rigid in the shapes that they have in contact, zero with the same shapes far apart, from a machine-learned potential, ±0.004 eV)

CSCN=C=S and c1cc[nH]c1, S···H:

| distance (Å) | interaction energy (eV) |
| --- | --- |
| 2.17 | -0.224 |
| 2.37 | -0.304 |
| 2.57 | -0.323 |
| 2.77 | -0.313 |
| 2.97 | -0.288 |
| 3.27 | -0.244 |
| 3.57 | -0.201 |
| 4.07 | -0.141 |
| 4.57 | -0.097 |
| 5.57 | -0.044 |
| 6.57 | -0.019 |
| 8.57 | -0.004 |

CC[C@@H](O)Cl and Nc1ccccc1, H···N:

| distance (Å) | interaction energy (eV) |
| --- | --- |
| 1.50 | -0.185 |
| 1.70 | -0.422 |
| 1.90 | -0.474 |
| 2.10 | -0.446 |
| 2.30 | -0.389 |
| 2.60 | -0.297 |
| 2.90 | -0.220 |
| 3.40 | -0.132 |
| 3.90 | -0.082 |
| 4.90 | -0.036 |
| 5.90 | -0.017 |
| 7.90 | -0.006 |

CB(C)CCF and CN(C)C, H···N:

| distance (Å) | interaction energy (eV) |
| --- | --- |
| 2.02 | -0.063 |
| 2.22 | -0.126 |
| 2.42 | -0.141 |
| 2.62 | -0.133 |
| 2.82 | -0.117 |
| 3.12 | -0.090 |
| 3.42 | -0.068 |
| 3.92 | -0.041 |
| 4.42 | -0.026 |
| 5.42 | -0.012 |
| 6.42 | -0.006 |
| 8.42 | -0.002 |

NCC(=O)S and Cl, N···H:

| distance (Å) | interaction energy (eV) |
| --- | --- |
| 1.30 | -0.145 |
| 1.50 | -0.399 |
| 1.70 | -0.452 |
| 1.90 | -0.423 |
| 2.10 | -0.364 |
| 2.40 | -0.271 |
| 2.70 | -0.195 |
| 3.20 | -0.111 |
| 3.70 | -0.066 |
| 4.70 | -0.027 |
| 5.70 | -0.012 |
| 7.70 | -0.004 |

Clc1cnc[nH]1 and C1CCOC1, H···O:

| distance (Å) | interaction energy (eV) |
| --- | --- |
| 1.39 | -0.144 |
| 1.59 | -0.407 |
| 1.79 | -0.464 |
| 1.99 | -0.434 |
| 2.19 | -0.376 |
| 2.49 | -0.286 |
| 2.79 | -0.212 |
| 3.29 | -0.130 |
| 3.79 | -0.083 |
| 4.79 | -0.040 |
| 5.79 | -0.022 |
| 7.79 | -0.009 |

S=C=NCS and CBr, S···Br:

| distance (Å) | interaction energy (eV) |
| --- | --- |
| 3.70 | -0.105 |
| 3.90 | -0.170 |
| 4.10 | -0.185 |
| 4.30 | -0.176 |
| 4.50 | -0.157 |
| 4.80 | -0.124 |
| 5.10 | -0.095 |
| 5.60 | -0.060 |
| 6.10 | -0.038 |
| 7.10 | -0.018 |
| 8.10 | -0.009 |
| 10.10 | -0.003 |